# Reaction enthalpies from bond strengths, computed (gas phase, 298.15 K, bond dissociation enthalpies in kcal/mol, ±0.5 kcal/mol)

NC(=O)CC(N)CCl + [H][H] (hydrogen) → NC=O (formamide) + CC(N)CCl
Broken: C-C in NC(=O)CC(N)CCl 89.3, H-H in [H][H] (hydrogen) 104.1
Formed: C-H in NC=O (formamide) 93.8, C-H in CC(N)CCl 102.0
ΔH = 193.4 - 195.8 = -2.4 kcal/mol

COCCC(Cl)[Si](C)(C)C + Cl (hydrogen chloride) → CCl (chloromethane) + C[Si](C)(C)C(Cl)CCO
Broken: C-O in COCCC(Cl)[Si](C)(C)C 83.8, Cl-H in Cl (hydrogen chloride) 103.0
Formed: C-Cl in CCl (chloromethane) 83.6, O-H in C[Si](C)(C)C(Cl)CCO 104.8
ΔH = 186.8 - 188.4 = -1.6 kcal/mol